## Reaction energies, computed (isolated molecules, 298.15 K, from a machine-learned potential, ±0.6 kcal/mol)

reaction	type	ΔH (kcal/mol)	Gibbs energy of reaction (kcal/mol)
CC(=CS(C)=O)C(N)=O + water, O = CC(=CS(C)=O)C(=O)O + ammonia, N	hydrolysis of the C(=O)-N bond	2.4	2.3
CC(=CS(C)=O)C(N)=O + chlorine, ClCl = CS(=O)C=C(CCl)C(N)=O + hydrogen chloride, Cl	chlorination of a saturated carbon	-26.5	-25.8
CC(=CS(C)=O)CF + water, O = CC(CF)C(O)S(C)=O	addition of water to the C=C bond	-14.3	-2.5
CC(=CS(C)=O)CF + chlorine, ClCl = CC(=CS(=O)CCl)CF + hydrogen chloride, Cl	chlorination of a saturated carbon	-25.5	-24.9
CC(=CS)c1ccc(N)cc1 + 1,3-butadiene, C=CC=C = CC1(c2ccc(N)cc2)CC=CCC1S	Diels-Alder reaction with 1,3-butadiene	-35.6	-19.3
CC(=CS)c1ccc(N)cc1 + nitric acid, O[N+](=O)[O-] = CC(=CS)c1ccc(N)c([N+](=O)[O-])c1 + water, O	nitration of the aromatic ring with nitric acid	-32.6	-30.8
CC(=C[N+](=O)[O-])S(C)=O + chlorine, ClCl = CC(=C[N+](=O)[O-])S(=O)CCl + hydrogen chloride, Cl	chlorination of a saturated carbon	-23.6	-23.0
CC(=C[N+](=O)[O-])S(C)=O + methane, C = ethane, CC + CS(=O)C=C[N+](=O)[O-]	exchange of groups with methane	6.5	5.4